**Calculated proton affinity by substituent (isolated molecules, 298.15 K, ±1.9 kJ/mol)**

| substituent | molecule | product | proton affinity (kJ/mol) |
| --- | --- | --- | --- |
| ethynyl | C#CCNOC(C)=O | C#CCN[OH+]C(C)=O | 755.1 |
| 4-cyanophenyl | CC(=O)ONCc1ccc(C#N)cc1 | CC(=O)[OH+]NCc1ccc(C#N)cc1 | 743.1 |
| phenoxy | CC(=O)ONCOc1ccccc1 | CC(=O)[OH+]NCOc1ccccc1 | 760.3 |
| phenyl | CC(=O)ONCc1ccccc1 | CC(=O)[OH+]NCc1ccccc1 | 774.8 |
| hydroxy | CC(=O)ONCO | CC(=O)[OH+]NCO | 755.3 |
| carboxy | CC(=O)ONCC(=O)O | CC(=O)[OH+]NCC(=O)O | 773.0 |
| dihydroxyboryl | CC(=O)ONCB(O)O | CC(=O)[OH+]NCB(O)O | 782.5 |
| silyl | CC(=O)ONC[SiH3] | CC(=O)[OH+]NC[SiH3] | 750.4 |
| allyl | C=CCCNOC(C)=O | C=CCCN[OH+]C(C)=O | 767.6 |
| cyclopropyl | CC(=O)ONCC1CC1 | CC(=O)[OH+]NCC1CC1 | 758.2 |
| 4-chlorophenyl | CC(=O)ONCc1ccc(Cl)cc1 | CC(=O)[OH+]NCc1ccc(Cl)cc1 | 762.6 |
| 4-nitrophenyl | CC(=O)ONCc1ccc([N+](=O)[O-])cc1 | CC(=O)[OH+]NCc1ccc([N+](=O)[O-])cc1 | 740.6 |
| propynyl | CC#CCNOC(C)=O | CC#CCN[OH+]C(C)=O | 771.4 |
| methoxy | COCNOC(C)=O | COCN[OH+]C(C)=O | 765.2 |
| 4-pyridyl | CC(=O)ONCc1ccncc1 | CC(=O)[OH+]NCc1ccncc1 | 751.6 |
| cyclobutyl | CC(=O)ONCC1CCC1 | CC(=O)[OH+]NCC1CCC1 | 754.5 |
| isopropyl | CC(=O)ONCC(C)C | CC(=O)[OH+]NCC(C)C | 756.5 |
| cyanomethyl | CC(=O)ONCCC#N | CC(=O)[OH+]NCCC#N | 752.9 |
| mercapto | CC(=O)ONCS | CC(=O)[OH+]NCS | 753.3 |
| methyl | CCNOC(C)=O | CCN[OH+]C(C)=O | 748.9 |